## Computed conformers (isolated molecules, atoms numbered as in the SMILES, hydrogens last, ±0.4 kJ/mol)

### CSc1ncc(S(=O)(=O)c2csc(/C=N\O)n2)cc1N

{"conformer": "1", "shape": "C1-S2-C3-N4 -8°; C5-C6-S7-O8 18°; C6-S7-C10-C11 119°; S12-C13-C14-N15 0°; C14-N15-O16-H27 180°", "relative_energy_kj_per_mol": 0.00}
{"conformer": "2", "shape": "C1-S2-C3-N4 -7°; C5-C6-S7-O8 157°; C6-S7-C10-C11 -119°; S12-C13-C14-N15 0°; C14-N15-O16-H27 -179°", "relative_energy_kj_per_mol": 1.32}

### O=C(O)CCCC1CC1

{"conformer": "1", "shape": "O1-C2-O3-H10 -1°; O1-C2-C4-C5 -14°; C2-C4-C5-C6 -69°; C4-C5-C6-C7 179°; C5-C6-C7-C8 -82°", "relative_energy_kj_per_mol": 0.00}
{"conformer": "2", "shape": "O1-C2-O3-H10 1°; O1-C2-C4-C5 16°; C2-C4-C5-C6 66°; C4-C5-C6-C7 60°; C5-C6-C7-C8 -161°", "relative_energy_kj_per_mol": 0.67}
{"conformer": "3", "shape": "O1-C2-O3-H10 -1°; O1-C2-C4-C5 -14°; C2-C4-C5-C6 -70°; C4-C5-C6-C7 179°; C5-C6-C7-C8 83°", "relative_energy_kj_per_mol": 0.91}
{"conformer": "4", "shape": "O1-C2-O3-H10 0°; O1-C2-C4-C5 -1°; C2-C4-C5-C6 180°; C4-C5-C6-C7 -179°; C5-C6-C7-C8 -84°", "relative_energy_kj_per_mol": 1.79}
{"conformer": "5", "shape": "O1-C2-O3-H10 1°; O1-C2-C4-C5 18°; C2-C4-C5-C6 68°; C4-C5-C6-C7 64°; C5-C6-C7-C8 147°", "relative_energy_kj_per_mol": 2.63}

### CC[C@@H](F)[C@H]1CO1

{"conformer": "1", "shape": "C1-C2-C3-F4 58°; C2-C3-C5-C6 90°", "relative_energy_kj_per_mol": 0.00}
{"conformer": "2", "shape": "C1-C2-C3-F4 61°; C2-C3-C5-C6 -134°", "relative_energy_kj_per_mol": 0.16}
{"conformer": "3", "shape": "C1-C2-C3-F4 172°; C2-C3-C5-C6 92°", "relative_energy_kj_per_mol": 1.42}
{"conformer": "4", "shape": "C1-C2-C3-F4 -64°; C2-C3-C5-C6 86°", "relative_energy_kj_per_mol": 2.81}
{"conformer": "5", "shape": "C1-C2-C3-F4 -62°; C2-C3-C5-C6 -146°", "relative_energy_kj_per_mol": 3.63}